**Enthalpies of homolysis, computed (gas phase, 298.15 K, some bonds left out, machine-learned potential, ±0.7 kcal/mol)**

COC(=O)CCc1ncccc1OCC1CCSC1

bond	radicals formed	enthalpy of homolysis (kcal/mol)
C-O	COC(=O)CCc1ncccc1[O] + [CH2]C1CCSC1	66.5
C-C	[CH2]C(=O)OC + [CH2]c1ncccc1OCC1CCSC1	75.5
C-O	[CH3] + [O]C(=O)CCc1ncccc1OCC1CCSC1	86.7
C-C	[CH2]Oc1cccnc1CCC(=O)OC + [CH]1CCSC1	88.0
C-H	COC(=O)C[CH]c1ncccc1OCC1CCSC1 + [H]	89.5
C-H	COC(=O)CCc1ncccc1OCC1[CH]SCC1 + [H]	90.7
C-H	COC(=O)CCc1ncccc1OCC1C[CH]SC1 + [H]	91.8
C-H	COC(=O)[CH]Cc1ncccc1OCC1CCSC1 + [H]	92.9
C-C	CO[C]=O + [CH2]Cc1ncccc1OCC1CCSC1	95.4
C-H	COC(=O)CCc1ncccc1O[CH]C1CCSC1 + [H]	96.6
C-H	COC(=O)CCc1ncccc1OC[C]1CCSC1 + [H]	97.0
C-H	[CH2]OC(=O)CCc1ncccc1OCC1CCSC1 + [H]	98.7
C-H	COC(=O)CCc1ncccc1OCC1[CH]CSC1 + [H]	98.7
C-C	[CH2]CC(=O)OC + [c]1ncccc1OCC1CCSC1	99.2
C-O	C[O] + O=[C]CCc1ncccc1OCC1CCSC1	100.6
C-O	COC(=O)CCc1[c]cccn1 + [O]CC1CCSC1	102.2
C-H	COC(=O)CCc1n[c]ccc1OCC1CCSC1 + [H]	108.3
C-H	COC(=O)CCc1ncc[c]c1OCC1CCSC1 + [H]	111.9
C-H	COC(=O)CCc1nc[c]cc1OCC1CCSC1 + [H]	112.8

COC(=O)COC(=O)C[Si](C)(C)c1cccnn1

bond	radicals formed	enthalpy of homolysis (kcal/mol)
C-O	[CH2]C(=O)OC + C[Si](C)(CC([O])=O)c1cccnn1	83.9
C-O	[CH3] + C[Si](C)(CC(=O)OCC([O])=O)c1cccnn1	89.4
C-Si	[CH2]C(=O)OCC(=O)OC + C[Si](C)c1cccnn1	91.2
C-C	CO[C]=O + [CH2]OC(=O)C[Si](C)(C)c1cccnn1	92.0
C-H	COC(=O)[CH]OC(=O)C[Si](C)(C)c1cccnn1 + [H]	93.1
C-Si	COC(=O)COC(=O)C[Si](C)c1cccnn1 + [CH3]	93.3
C-H	COC(=O)COC(=O)[CH][Si](C)(C)c1cccnn1 + [H]	97.7
C-C	COC(=O)CO[C]=O + [CH2][Si](C)(C)c1cccnn1	97.8
C-Si	COC(=O)COC(=O)C[Si](C)C + [c]1cccnn1	99.2
C-H	[CH2]OC(=O)COC(=O)C[Si](C)(C)c1cccnn1 + [H]	100.0
C-O	C[O] + C[Si](C)(CC(=O)OC[C]=O)c1cccnn1	101.2
C-H	[CH2][Si](C)(CC(=O)OCC(=O)OC)c1cccnn1 + [H]	101.7
C-O	COC(=O)C[O] + C[Si](C)(C[C]=O)c1cccnn1	103.4
C-H	COC(=O)COC(=O)C[Si](C)(C)c1cc[c]nn1 + [H]	107.2
C-H	COC(=O)COC(=O)C[Si](C)(C)c1c[c]cnn1 + [H]	109.3
C-H	COC(=O)COC(=O)C[Si](C)(C)c1[c]ccnn1 + [H]	110.1

COC(=O)COCOc1cnsc1C(N)(C(F)(F)F)S(N)(=O)=O

bond	radicals formed	enthalpy of homolysis (kcal/mol)
C-S	COC(=O)COCOc1cnsc1[C](N)C(F)(F)F + N[S](=O)=O	48.7
C-O	[CH2]OCC(=O)OC + NC(c1sncc1[O])(C(F)(F)F)S(N)(=O)=O	66.2
C-C	COC(=O)COCOc1cnsc1[C](N)S(N)(=O)=O + F[C](F)F	71.1
C-O	[CH2]C(=O)OC + NC(c1sncc1OC[O])(C(F)(F)F)S(N)(=O)=O	81.1
C-N	COC(=O)COCOc1cnsc1[C](C(F)(F)F)S(N)(=O)=O + [NH2]	84.6
C-C	CO[C]=O + [CH2]OCOc1cnsc1C(N)(C(F)(F)F)S(N)(=O)=O	91.5
C-O	[CH3] + NC(c1sncc1OCOCC([O])=O)(C(F)(F)F)S(N)(=O)=O	91.9
C-H	COC(=O)[CH]OCOc1cnsc1C(N)(C(F)(F)F)S(N)(=O)=O + [H]	92.4
C-O	COC(=O)C[O] + [CH2]Oc1cnsc1C(N)(C(F)(F)F)S(N)(=O)=O	94.7
C-C	COC(=O)COCOc1[c]snc1 + N[C](C(F)(F)F)S(N)(=O)=O	96.3
C-H	COC(=O)CO[CH]Oc1cnsc1C(N)(C(F)(F)F)S(N)(=O)=O + [H]	98.2
C-O	COC(=O)COC[O] + NC(c1[c]cns1)(C(F)(F)F)S(N)(=O)=O	100.3
C-H	[CH2]OC(=O)COCOc1cnsc1C(N)(C(F)(F)F)S(N)(=O)=O + [H]	100.8
C-O	C[O] + NC(c1sncc1OCOC[C]=O)(C(F)(F)F)S(N)(=O)=O	103.1
N-H	COC(=O)COCOc1cnsc1C([NH])(C(F)(F)F)S(N)(=O)=O + [H]	104.9
N-H	COC(=O)COCOc1cnsc1C(N)(C(F)(F)F)S([NH])(=O)=O + [H]	108.6
C-H	COC(=O)COCOc1[c]nsc1C(N)(C(F)(F)F)S(N)(=O)=O + [H]	109.7
C-F	COC(=O)COCOc1cnsc1C(N)([C](F)F)S(N)(=O)=O + [F]	124.6

COC(=O)COCSc1cnn(B(O)O)n1

bond	radicals formed	enthalpy of homolysis (kcal/mol)
C-S	[CH2]OCC(=O)OC + OB(O)n1ncc([S])n1	67.9
C-O	[CH2]C(=O)OC + [O]CSc1cnn(B(O)O)n1	81.1
C-O	COC(=O)C[O] + [CH2]Sc1cnn(B(O)O)n1	82.2
C-C	CO[C]=O + [CH2]OCSc1cnn(B(O)O)n1	88.9
C-H	COC(=O)[CH]OCSc1cnn(B(O)O)n1 + [H]	89.5
C-O	[CH3] + [O]C(=O)COCSc1cnn(B(O)O)n1	89.6
C-S	COC(=O)COC[S] + OB(O)n1n[c]cn1	92.6
C-H	COC(=O)CO[CH]Sc1cnn(B(O)O)n1 + [H]	95.0
C-H	[CH2]OC(=O)COCSc1cnn(B(O)O)n1 + [H]	99.8
C-O	C[O] + O=[C]COCSc1cnn(B(O)O)n1	100.0
C-H	COC(=O)COCSc1[c]nn(B(O)O)n1 + [H]	120.2
B-N	COC(=O)COCSC1=N[N]N=C1 + O[B]O	120.8
O-H	COC(=O)COCSc1cnn(B([O])O)n1 + [H]	122.2
B-O	COC(=O)COCSc1cnn([B]O)n1 + [OH]	153.3

COC(=O)COc1ccnc(C(=O)O)c1C(=O)OCC(F)(F)F

bond	radicals formed	enthalpy of homolysis (kcal/mol)
C-O	[CH2]C(=O)OC + [O]c1ccnc(C(=O)O)c1C(=O)OCC(F)(F)F	69.6
C-C	CO[C]=O + [CH2]Oc1ccnc(C(=O)O)c1C(=O)OCC(F)(F)F	89.5
C-O	COC(=O)COc1ccnc(C(=O)O)c1C([O])=O + [CH2]C(F)(F)F	89.9
C-O	[CH3] + [O]C(=O)COc1ccnc(C(=O)O)c1C(=O)OCC(F)(F)F	90.7
C-H	COC(=O)[CH]Oc1ccnc(C(=O)O)c1C(=O)OCC(F)(F)F + [H]	92.6
C-O	COC(=O)COc1ccnc(C(=O)O)c1[C]=O + [O]CC(F)(F)F	94.8
C-C	[CH2]OC(=O)c1c(OCC(=O)OC)ccnc1C(=O)O + F[C](F)F	97.2
C-H	COC(=O)COc1ccnc(C(=O)O)c1C(=O)O[CH]C(F)(F)F + [H]	100.7
C-H	[CH2]OC(=O)COc1ccnc(C(=O)O)c1C(=O)OCC(F)(F)F + [H]	101.1
C-O	C[O] + O=[C]COc1ccnc(C(=O)O)c1C(=O)OCC(F)(F)F	101.2
C-C	COC(=O)COc1ccn[c]c1C(=O)OCC(F)(F)F + O=[C]O	101.6
C-C	COC(=O)COc1[c]c(C(=O)O)ncc1 + O=[C]OCC(F)(F)F	103.7
C-O	COC(=O)C[O] + O=C(OCC(F)(F)F)c1[c]ccnc1C(=O)O	105.3
C-H	COC(=O)COc1c[c]nc(C(=O)O)c1C(=O)OCC(F)(F)F + [H]	109.4
C-O	COC(=O)COc1ccnc([C]=O)c1C(=O)OCC(F)(F)F + [OH]	113.6
O-H	COC(=O)COc1ccnc(C([O])=O)c1C(=O)OCC(F)(F)F + [H]	114.1
C-H	COC(=O)COc1[c]cnc(C(=O)O)c1C(=O)OCC(F)(F)F + [H]	114.5
C-F	COC(=O)COc1ccnc(C(=O)O)c1C(=O)OC[C](F)F + [F]	126.8

COC(=O)COc1nnnn1CC(=O)c1sncc1Br

bond	radicals formed	enthalpy of homolysis (kcal/mol)
C-O	[CH2]C(=O)OC + [O]c1nnnn1CC(=O)c1sncc1Br	63.6
C-C	[CH2]n1nnnc1OCC(=O)OC + O=[C]c1sncc1Br	78.5
C-Br	COC(=O)COc1nnnn1CC(=O)c1[c]cns1 + [Br]	81.5
C-N	COC(=O)COC1=NN=N[N]1 + [CH2]C(=O)c1sncc1Br	81.6
C-H	COC(=O)COc1nnnn1[CH]C(=O)c1sncc1Br + [H]	91.3
C-O	[CH3] + [O]C(=O)COc1nnnn1CC(=O)c1sncc1Br	91.7
C-C	CO[C]=O + [CH2]Oc1nnnn1CC(=O)c1sncc1Br	92.2
C-H	COC(=O)[CH]Oc1nnnn1CC(=O)c1sncc1Br + [H]	94.0
C-H	[CH2]OC(=O)COc1nnnn1CC(=O)c1sncc1Br + [H]	100.5
C-O	C[O] + O=[C]COc1nnnn1CC(=O)c1sncc1Br	101.9
C-C	COC(=O)COc1nnnn1C[C]=O + Brc1[c]snc1	103.4
C-H	COC(=O)COc1nnnn1CC(=O)c1sn[c]c1Br + [H]	112.9
C-O	COC(=O)C[O] + O=C(Cn1[c]nnn1)c1sncc1Br	115.9

COC(=O)CP(C)C1(O)CCCC1

bond	radicals formed	enthalpy of homolysis (kcal/mol)
C-P	COC(=O)C[P]C + O[C]1CCCC1	70.8
C-P	[CH2]C(=O)OC + C[P]C1(O)CCCC1	73.9
C-P	COC(=O)C[P]C1(O)CCCC1 + [CH3]	75.2
C-O	[CH3] + CP(CC([O])=O)C1(O)CCCC1	88.6
C-H	COC(=O)[CH]P(C)C1(O)CCCC1 + [H]	90.5
C-C	CO[C]=O + [CH2]P(C)C1(O)CCCC1	91.2
C-O	COC(=O)CP(C)[C]1CCCC1 + [OH]	92.2
C-H	COC(=O)CP(C)C1(O)C[CH]CC1 + [H]	96.7
C-H	COC(=O)CP(C)C1(O)[CH]CCC1 + [H]	97.5
C-H	[CH2]P(CC(=O)OC)C1(O)CCCC1 + [H]	98.0
O-H	COC(=O)CP(C)C1([O])CCCC1 + [H]	99.5
C-H	[CH2]OC(=O)CP(C)C1(O)CCCC1 + [H]	99.7
C-O	C[O] + CP(C[C]=O)C1(O)CCCC1	102.3

COC(=O)CP(C)c1nccs1

bond	radicals formed	enthalpy of homolysis (kcal/mol)
C-P	[CH2]C(=O)OC + C[P]c1nccs1	66.9
C-P	COC(=O)C[P]c1nccs1 + [CH3]	72.6
C-P	COC(=O)C[P]C + [c]1nccs1	88.3
C-O	[CH3] + CP(CC([O])=O)c1nccs1	88.6
C-C	CO[C]=O + [CH2]P(C)c1nccs1	90.6
C-H	COC(=O)[CH]P(C)c1nccs1 + [H]	93.7
C-H	[CH2]OC(=O)CP(C)c1nccs1 + [H]	99.8
C-H	[CH2]P(CC(=O)OC)c1nccs1 + [H]	100.1
C-O	C[O] + CP(C[C]=O)c1nccs1	101.3
C-H	COC(=O)CP(C)c1n[c]cs1 + [H]	114.0
C-H	COC(=O)CP(C)c1nc[c]s1 + [H]	118.4